Conformers (computed, gas phase, atoms numbered as in the SMILES, hydrogens last, ±0.4 kJ/mol)

**O=C(NCO)c1c(CCO)cncc1C(F)F**

conformer	shape	ΔE (kJ/mol)
1	O1-C2-N3-C4 166°; C2-N3-C4-O5 -98°; N3-C4-O5-H21 78°; O1-C2-C6-C7 -75°; C6-C7-C8-C9 -120°; hydrogen bond O5-H···O10 1.85 Å	0.00
2	O1-C2-N3-C4 -6°; C2-N3-C4-O5 -69°; N3-C4-O5-H21 67°; O1-C2-C6-C7 -112°; C6-C7-C8-C9 80°	6.55
3	O1-C2-N3-C4 -6°; C2-N3-C4-O5 -69°; N3-C4-O5-H21 68°; O1-C2-C6-C7 -114°; C6-C7-C8-C9 -99°	8.47
4	O1-C2-N3-C4 7°; C2-N3-C4-O5 63°; N3-C4-O5-H21 -71°; O1-C2-C6-C7 60°; C6-C7-C8-C9 168°	9.68
5	O1-C2-N3-C4 6°; C2-N3-C4-O5 63°; N3-C4-O5-H21 -72°; O1-C2-C6-C7 62°; C6-C7-C8-C9 167°	12.28

**O=C(NCO)c1ccc(/C=N/O)nc1**

conformer	shape	ΔE (kJ/mol)
1	O1-C2-N3-C4 -4°; C2-N3-C4-O5 -64°; N3-C4-O5-H18 68°; O1-C2-C6-C7 19°; C8-C9-C10-N11 -1°; hydrogen bond O5-H···O1 2.28 Å	0.00
2	O1-C2-N3-C4 -5°; C2-N3-C4-O5 -64°; N3-C4-O5-H18 68°; O1-C2-C6-C7 -158°; C8-C9-C10-N11 -1°; hydrogen bond O5-H···O1 2.30 Å	2.64

**O=C(NCO)c1ccc(/C=N\O)nc1**

conformer	shape	ΔE (kJ/mol)
1	O1-C2-N3-C4 -5°; C2-N3-C4-O5 -65°; N3-C4-O5-H18 69°; O1-C2-C6-C7 18°; C8-C9-C10-N11 180°; hydrogen bond O12-H···N13 1.75 Å	0.00
2	O1-C2-N3-C4 5°; C2-N3-C4-O5 64°; N3-C4-O5-H18 -69°; O1-C2-C6-C7 -21°; C8-C9-C10-N11 -5°; hydrogen bond O5-H···O1 2.29 Å	2.93
3	O1-C2-N3-C4 -5°; C2-N3-C4-O5 -64°; N3-C4-O5-H18 69°; O1-C2-C6-C7 -157°; C8-C9-C10-N11 0°	5.07

**O=C(NCO)c1nnns1**

conformer	shape	ΔE (kJ/mol)
1	O1-C2-N3-C4 4°; C2-N3-C4-O5 66°; N3-C4-O5-H14 -71°; O1-C2-C6-N7 -177°	0.00
2	O1-C2-N3-C4 178°; C2-N3-C4-O5 80°; N3-C4-O5-H14 -80°; O1-C2-C6-N7 157°; hydrogen bond O5-H···N7 2.12 Å	12.31
3	O1-C2-N3-C4 0°; C2-N3-C4-O5 -179°; N3-C4-O5-H14 -177°; O1-C2-C6-N7 180°	20.17

**O=C(NCOC(=O)n1cnnc1CCO)Nc1ccn[nH]1**

conformer	shape	ΔE (kJ/mol)
1	O1-C2-N3-C4 -30°; C2-N3-C4-O5 -68°; N3-C4-O5-C6 -59°; C4-O5-C6-O7 -8°; O5-C6-N8-C9 23°; hydrogen bond N3-H···O7 2.25 Å; hydrogen bond N21-H···O1 2.10 Å	0.00
2	O1-C2-N3-C4 -11°; C2-N3-C4-O5 -79°; N3-C4-O5-C6 -67°; C4-O5-C6-O7 -1°; O5-C6-N8-C9 -6°; hydrogen bond O15-H···N11 2.26 Å; hydrogen bond N21-H···O1 2.09 Å	7.23
3	O1-C2-N3-C4 10°; C2-N3-C4-O5 77°; N3-C4-O5-C6 -165°; C4-O5-C6-O7 -4°; O5-C6-N8-C9 -1°; hydrogen bond O15-H···N11 2.14 Å; hydrogen bond N21-H···O1 2.09 Å	9.05
4	O1-C2-N3-C4 -7°; C2-N3-C4-O5 -70°; N3-C4-O5-C6 126°; C4-O5-C6-O7 11°; O5-C6-N8-C9 1°; hydrogen bond O15-H···N11 2.13 Å; hydrogen bond N21-H···O1 2.10 Å	10.35
5	O1-C2-N3-C4 10°; C2-N3-C4-O5 81°; N3-C4-O5-C6 67°; C4-O5-C6-O7 0°; O5-C6-N8-C9 0°; hydrogen bond N21-H···O1 2.09 Å	11.82

**O=C(NCOC(=O)n1nnc(C(F)(F)F)n1)Nc1ccccc1**

conformer	shape	ΔE (kJ/mol)
1	O1-C2-N3-C4 -10°; C2-N3-C4-O5 -85°; N3-C4-O5-C6 -68°; C4-O5-C6-O7 1°; O5-C6-N8-N9 5°	0.00
2	O1-C2-N3-C4 -10°; C2-N3-C4-O5 -84°; N3-C4-O5-C6 -68°; C4-O5-C6-O7 0°; O5-C6-N8-N9 -178°	0.20
3	O1-C2-N3-C4 -9°; C2-N3-C4-O5 -82°; N3-C4-O5-C6 -67°; C4-O5-C6-O7 0°; O5-C6-N8-N9 -172°	0.31
4	O1-C2-N3-C4 -9°; C2-N3-C4-O5 -74°; N3-C4-O5-C6 145°; C4-O5-C6-O7 8°; O5-C6-N8-N9 5°	7.82
5	O1-C2-N3-C4 10°; C2-N3-C4-O5 78°; N3-C4-O5-C6 -169°; C4-O5-C6-O7 -2°; O5-C6-N8-N9 1°	9.40